Distorted molecules: calculated positions (Å) and forces (eV/Å, ±0.009); atoms in the order of the SMILES, hydrogens last

Nc1ccc(NC(=S)NBr)cc1

Energy above the relaxed shape: 0.466 eV

{"atoms": ["N", "C", "C", "C", "C", "N", "C", "S", "N", "Br", "C", "C", "H", "H", "H", "H", "H", "H", "H", "H"],
 "positions": [[2.256, 3.043, 0.021], [1.491, 1.903, 0.022], [1.021, 1.347, 1.14], [0.303, 0.153, 1.153], [-0.054, -0.446, -0.069], [-0.773, -1.646, -0.142], [-1.942, -1.926, 0.453], [-2.832, -0.913, 1.489], [-2.466, -3.209, 0.272], [-2.086, -4.123, -1.335], [0.425, 0.13, -1.251], [1.151, 1.296, -1.202], [2.118, 3.632, 0.827], [2.271, 3.576, -0.79], [1.269, 1.755, 2.129], [-0.075, -0.302, 2.071], [-0.423, -2.365, -0.773], [-3.372, -3.216, 0.462], [0.144, -0.314, -2.215], [1.51, 1.742, -2.159]],
 "forces": [[0.497, -0.027, 1.907], [-0.043, 0.55, -2.868], [-0.525, -1.375, 3.506], [-0.865, -0.553, -0.79], [0.94, 0.841, 0.591], [-0.531, -1.109, -0.162], [-0.717, 0.54, 0.79], [0.679, -0.774, -0.782], [5.451, 0.74, -0.985], [-0.128, -0.019, 0.085], [-0.692, -0.367, -0.23], [0.813, 0.468, -1.113], [0.1, -0.089, 0.013], [-0.054, 0.75, -1.609], [-0.069, 0.067, -0.526], [0.3, 0.333, -0.239], [-0.083, 0.338, 0.185], [-4.97, -0.188, 0.857], [0.218, 0.216, 0.445], [-0.319, -0.342, 0.923]]}

Fc1cccc(/C=C\c2ccco2)c1

Energy above the relaxed shape: 0.370 eV

{"atoms": ["F", "C", "C", "C", "C", "C", "C", "C", "C", "C", "C", "C", "O", "C", "H", "H", "H", "H", "H", "H", "H", "H", "H"],
 "positions": [[-3.06, 3.157, -1.174], [-2.137, 2.152, -1.272], [-2.431, 1.022, -2.036], [-1.513, -0.002, -2.126], [-0.269, 0.12, -1.475], [0.004, 1.222, -0.681], [1.29, 1.409, 0.012], [1.895, 0.447, 0.802], [1.447, -0.787, 1.264], [0.237, -1.507, 1.259], [0.503, -2.75, 1.918], [1.806, -2.739, 2.265], [2.381, -1.601, 1.884], [-0.946, 2.276, -0.569], [-3.408, 1.017, -2.576], [-1.696, -0.834, -2.77], [0.424, -0.628, -1.592], [1.774, 2.338, -0.102], [2.83, 0.74, 1.218], [-0.711, -1.187, 0.874], [-0.227, -3.548, 2.113], [2.454, -3.451, 2.722], [-0.766, 3.154, 0.042]],
 "forces": [[0.61, -0.777, -0.193], [0.009, 0.2, 0.46], [-1.573, 0.798, -0.45], [1.008, 0.644, 0.333], [-2.192, 1.186, -0.079], [-0.251, 1.263, 0.284], [-0.128, -2.806, 0.952], [-0.173, 2.896, -1.239], [-2.085, -3.21, 0.429], [1.294, 0.351, 0.368], [-1.314, -0.308, -0.126], [-0.182, -0.139, -0.134], [0.709, 1.382, -0.343], [-0.156, -0.631, -0.508], [0.982, -0.161, 0.523], [-0.154, -0.427, -0.166], [1.59, -1.555, -0.148], [0.519, 0.891, -0.069], [0.727, 0.121, 0.221], [-0.009, 0.119, -0.09], [0.578, 0.544, -0.151], [0.134, -0.233, 0.233], [0.053, -0.148, -0.107]]}

C=CCN[C@@H](CC(=O)O)C(=O)O

Energy above the relaxed shape: 0.523 eV

{"atoms": ["C", "C", "C", "N", "C", "C", "C", "O", "O", "C", "O", "O", "H", "H", "H", "H", "H", "H", "H", "H", "H", "H", "H"],
 "positions": [[-1.777, 0.987, 2.508], [-2.172, 0.628, 1.32], [-1.754, 1.315, 0.049], [-1.108, 0.366, -0.867], [0.212, 0.039, -0.472], [0.654, -1.254, -1.22], [1.784, -1.958, -0.536], [2.416, -1.543, 0.436], [2.02, -3.158, -1.055], [1.186, 1.115, -0.712], [0.921, 2.11, -1.447], [2.343, 1.103, -0.032], [-1.06, 1.871, 2.629], [-2.061, 0.458, 3.369], [-2.862, -0.241, 1.164], [-1.141, 2.191, 0.285], [-2.65, 1.678, -0.464], [-1.094, 0.815, -1.807], [0.178, -0.201, 0.607], [0.953, -1.02, -2.217], [-0.154, -1.926, -1.249], [2.738, -3.551, -0.593], [2.413, 0.271, 0.378]],
 "forces": [[2.02, 2.18, 0.734], [-1.111, -1.179, -2.137], [-0.428, -0.024, 0.087], [-1.066, 0.899, -1.194], [-0.038, -2.111, 0.364], [0.901, 1.138, 1.24], [0.759, 0.31, 1.383], [-0.715, -0.448, -1.18], [-1.028, 0.397, -0.933], [0.465, 5.046, -1.703], [0.757, -3.228, 1.982], [-0.744, 1.725, -1.474], [-1.128, -1.366, -0.097], [-0.361, -0.446, 1.068], [0.719, 0.814, 0.291], [0.11, -0.04, -0.06], [0.104, -0.016, 0.042], [0.152, -0.527, 1.013], [0.171, 0.143, -0.37], [0.154, 0.088, -0.86], [-1.135, -0.768, -0.142], [1.037, -0.495, 0.746], [0.403, -2.093, 1.199]]}